# Calculated bond strengths (isolated molecules, 298.15 K, some bonds left out, machine-learned potential, ±0.5 kcal/mol)

## CC(=O)OCNC(=O)OCN

bond	radicals formed	bond dissociation enthalpy (kcal/mol)
C-O	CC([O])=O + [CH2]NC(=O)OCN	85.4
C-O	CC(=O)OCNC([O])=O + [CH2]N	88.5
C-N	[CH2]OC(=O)NCOC(C)=O + [NH2] (amino radical)	91.2
C-C	[CH3] (methyl radical) + NCOC(=O)NCO[C]=O	94.9
C-H	CC(=O)O[CH]NC(=O)OCN + [H] (hydrogen atom)	98.9
C-N	[CH2]OC(C)=O + [NH]C(=O)OCN	98.9
C-H	[CH2]C(=O)OCNC(=O)OCN + [H] (hydrogen atom)	99.0
C-H	CC(=O)OCNC(=O)O[CH]N + [H] (hydrogen atom)	99.0
C-O	CC(=O)OCN[C]=O + NC[O]	100.2
C-O	C[C]=O (acetyl radical) + NCOC(=O)NC[O]	101.0
C-N	CC(=O)OC[NH] + NCO[C]=O	103.3
N-H	CC(=O)OCNC(=O)OC[NH] + [H] (hydrogen atom)	103.8
N-H	CC(=O)OC[N]C(=O)OCN + [H] (hydrogen atom)	112.8

## CCc1cc(C)[nH]n1

bond	radicals formed	bond dissociation enthalpy (kcal/mol)
C-C	[CH3] (methyl radical) + [CH2]c1cc(C)[nH]n1	79.4
C-H	C[CH]c1cc(C)[nH]n1 + [H] (hydrogen atom)	88.9
C-H	[CH2]c1cc(CC)n[nH]1 + [H] (hydrogen atom)	89.6
C-H	[CH2]Cc1cc(C)[nH]n1 + [H] (hydrogen atom)	101.5
N-H	CCC1=N[N]C(C)=C1 + [H] (hydrogen atom)	102.3
C-C	[CH2]C (ethyl radical) + Cc1c[c]n[nH]1	107.7
C-C	CCc1c[c][nH]n1 + [CH3] (methyl radical)	110.7
C-H	CCc1[c]c(C)[nH]n1 + [H] (hydrogen atom)	120.0

## COc1ccc(C=NOC(C)=O)cc1

bond	radicals formed	bond dissociation enthalpy (kcal/mol)
N-O	COc1ccc(C=[N])cc1 + CC([O])=O	51.6
C-O	[CH3] (methyl radical) + CC(=O)ON=Cc1ccc([O])cc1	63.9
C-O	COc1ccc(C=N[O])cc1 + C[C]=O (acetyl radical)	72.1
C-C	COc1ccc(C=NO[C]=O)cc1 + [CH3] (methyl radical)	92.1
C-H	[CH2]Oc1ccc(C=NOC(C)=O)cc1 + [H] (hydrogen atom)	98.0
C-H	[CH2]C(=O)ON=Cc1ccc(OC)cc1 + [H] (hydrogen atom)	98.6
C-O	C[O] (methoxy radical) + CC(=O)ON=Cc1cc[c]cc1	102.8
C-H	COc1[c]cc(C=NOC(C)=O)cc1 + [H] (hydrogen atom)	112.8
C-H	COc1c[c]c(C=NOC(C)=O)cc1 + [H] (hydrogen atom)	113.1
C-C	COc1cc[c]cc1 + [CH]=NOC(C)=O	114.1

## CCc1cc(OC(C)=O)n[nH]1

bond	radicals formed	bond dissociation enthalpy (kcal/mol)
C-O	CCc1cc([O])n[nH]1 + C[C]=O (acetyl radical)	73.8
C-C	[CH3] (methyl radical) + [CH2]c1cc(OC(C)=O)n[nH]1	77.4
C-H	C[CH]c1cc(OC(C)=O)n[nH]1 + [H] (hydrogen atom)	87.1
C-C	CCc1cc(O[C]=O)n[nH]1 + [CH3] (methyl radical)	93.7
C-H	[CH2]C(=O)Oc1cc(CC)[nH]n1 + [H] (hydrogen atom)	98.3
N-H	CCC1=CC(OC(C)=O)=N[N]1 + [H] (hydrogen atom)	100.2
C-H	[CH2]Cc1cc(OC(C)=O)n[nH]1 + [H] (hydrogen atom)	101.3
C-O	CCc1c[c]n[nH]1 + CC([O])=O	104.0
C-C	[CH2]C (ethyl radical) + CC(=O)Oc1c[c][nH]n1	110.0
C-H	CCc1[c]c(OC(C)=O)n[nH]1 + [H] (hydrogen atom)	121.0

## C=Cc1ccnnc1

bond	radicals formed	bond dissociation enthalpy (kcal/mol)
C-H	C=[C]c1ccnnc1 + [H] (hydrogen atom)	103.1
C-H	C=Cc1[c]nncc1 + [H] (hydrogen atom)	107.2
C-H	C=Cc1c[c]nnc1 + [H] (hydrogen atom)	108.9
C-H	C=Cc1[c]cnnc1 + [H] (hydrogen atom)	111.0
C-H	[CH]=Cc1ccnnc1 + [H] (hydrogen atom)	111.2
C-C	[CH]=C (vinyl radical) + [c]1ccnnc1	114.8

## CN(C(=O)O)c1ccc(Cl)cc1

bond	radicals formed	bond dissociation enthalpy (kcal/mol)
C-N	[CH3] (methyl radical) + O=C(O)[N]c1ccc(Cl)cc1	78.4
C-N	C[N]c1ccc(Cl)cc1 + O=[C]O	84.1
C-H	[CH2]N(C(=O)O)c1ccc(Cl)cc1 + [H] (hydrogen atom)	94.3
C-Cl	CN(C(=O)O)c1cc[c]cc1 + [Cl] (chlorine atom)	97.0
C-N	C[N]C(=O)O + Clc1cc[c]cc1	103.8
C-O	CN([C]=O)c1ccc(Cl)cc1 + [OH] (hydroxyl radical)	105.8
O-H	CN(C([O])=O)c1ccc(Cl)cc1 + [H] (hydrogen atom)	107.2
C-H	CN(C(=O)O)c1[c]cc(Cl)cc1 + [H] (hydrogen atom)	112.3
C-H	CN(C(=O)O)c1c[c]c(Cl)cc1 + [H] (hydrogen atom)	114.3

## CS(=O)(=O)N1CCC(C2CC2)CC1=O

bond	radicals formed	bond dissociation enthalpy (kcal/mol)
N-S	C[S](=O)=O + O=C1CC(C2CC2)CC[N]1	75.0
C-S	[CH3] (methyl radical) + O=C1CC(C2CC2)CCN1[S](=O)=O	75.8
C-H	CS(=O)(=O)N1CCC(C2CC2)[CH]C1=O + [H] (hydrogen atom)	93.0
C-H	CS(=O)(=O)N1[CH]CC(C2CC2)CC1=O + [H] (hydrogen atom)	93.9
C-H	CS(=O)(=O)N1CC[C](C2CC2)CC1=O + [H] (hydrogen atom)	96.5
C-C	CS(=O)(=O)N1CC[CH]CC1=O + [CH]1CC1	97.5
C-H	CS(=O)(=O)N1C[CH]C(C2CC2)CC1=O + [H] (hydrogen atom)	99.4
C-H	[CH2]S(=O)(=O)N1CCC(C2CC2)CC1=O + [H] (hydrogen atom)	104.1
C-H	CS(=O)(=O)N1CCC([C]2CC2)CC1=O + [H] (hydrogen atom)	106.8
C-H	CS(=O)(=O)N1CCC(C2[CH]C2)CC1=O + [H] (hydrogen atom)	109.1

## C#CC1=CC1c1ccc([N+](=O)[O-])cc1

bond	radicals formed	bond dissociation enthalpy (kcal/mol)
C-N	C#CC1=CC1c1cc[c]cc1 + O=[N+][O-]	74.6
C-H	C#CC1=C[C]1c1ccc([N+](=O)[O-])cc1 + [H] (hydrogen atom)	89.3
C-H	C#CC1=[C]C1c1ccc([N+](=O)[O-])cc1 + [H] (hydrogen atom)	106.3
C-C	C#CC1=C[CH]1 + O=[N+]([O-])c1cc[c]cc1	106.3
C-H	C#CC1=CC1c1[c]cc([N+](=O)[O-])cc1 + [H] (hydrogen atom)	113.7
C-H	C#CC1=CC1c1c[c]c([N+](=O)[O-])cc1 + [H] (hydrogen atom)	115.3
C-C	[C]#C + O=[N+]([O-])c1ccc(C2[C]=C2)cc1	135.2